Computed effects of one substituent (isolated molecules, 298.15 K, from a machine-learned potential, ±2 kJ/mol)

Bond dissociation enthalpy:

substituent	molecule	product	bond dissociation enthalpy (kJ/mol)
carbamoyl	C#Cc1cncc(C(N)=O)c1	C#Cc1[c]c(C(N)=O)cnc1 + [H]	468
isopropyl	C#Cc1cncc(C(C)C)c1	C#Cc1[c]c(C(C)C)cnc1 + [H]	471
acetyl	C#Cc1cncc(C(C)=O)c1	C#Cc1[c]c(C(C)=O)cnc1 + [H]	473
methyl	C#Cc1cncc(C)c1	C#Cc1[c]c(C)cnc1 + [H]	473
H	C#Cc1cccnc1 (3-ethynylpyridine)	C#Cc1[c]ccnc1 + [H]	474
methoxy	C#Cc1cncc(OC)c1	C#Cc1[c]c(OC)cnc1 + [H]	475
amino	C#Cc1cncc(N)c1	C#Cc1[c]c(N)cnc1 + [H]	477
acetamido	C#Cc1cncc(NC(C)=O)c1	C#Cc1[c]c(NC(C)=O)cnc1 + [H]	478
hydroxy	C#Cc1cncc(O)c1	C#Cc1[c]c(O)cnc1 + [H]	478
methoxycarbonyl	C#Cc1cncc(C(=O)OC)c1	C#Cc1[c]c(C(=O)OC)cnc1 + [H]	480
ethynyl	C#Cc1cncc(C#C)c1	C#Cc1[c]c(C#C)cnc1 + [H]	480
bromo	C#Cc1cncc(Br)c1	C#Cc1[c]c(Br)cnc1 + [H]	480

Proton affinity:

substituent	molecule	product	proton affinity (kJ/mol)
trifluoromethyl	FC(F)(F)c1cnc(C2CC2)nc1	FC(F)(F)c1cnc(C2CC2)[nH+]c1	880
acetyl	CC(=O)c1cnc(C2CC2)nc1	CC(=O)c1cnc(C2CC2)[nH+]c1	905
carboxy	O=C(O)c1cnc(C2CC2)nc1	O=C(O)c1cnc(C2CC2)[nH+]c1	908
carbamoyl	NC(=O)c1cnc(C2CC2)nc1	NC(=O)c1cnc(C2CC2)[nH+]c1	911
hydroxy	Oc1cnc(C2CC2)nc1	Oc1cnc(C2CC2)[nH+]c1	926
methyl	Cc1cnc(C2CC2)nc1	Cc1cnc(C2CC2)[nH+]c1	927
acetoxy	CC(=O)Oc1cnc(C2CC2)nc1	CC(=O)Oc1cnc(C2CC2)[nH+]c1	928
vinyl	C=Cc1cnc(C2CC2)nc1	C=Cc1cnc(C2CC2)[nH+]c1	935
phenyl	c1ccc(-c2cnc(C3CC3)nc2)cc1	c1ccc(-c2cnc(C3CC3)[nH+]c2)cc1	942
acetamido	CC(=O)Nc1cnc(C2CC2)nc1	CC(=O)Nc1cnc(C2CC2)[nH+]c1	949
benzyl	c1ccc(Cc2cnc(C3CC3)nc2)cc1	c1ccc(Cc2cnc(C3CC3)[nH+]c2)cc1	952
dimethylamino	CN(C)c1cnc(C2CC2)nc1	CN(C)c1cnc(C2CC2)[nH+]c1	965

substituent	molecule	product	proton affinity (kJ/mol)
cyano	N#Cc1cnc(C=O)cn1	N#Cc1c[nH+]c(C=O)cn1	814
trifluoromethyl	O=Cc1cnc(C(F)(F)F)cn1	O=Cc1cnc(C(F)(F)F)c[nH+]1	829
fluoro	O=Cc1cnc(F)cn1	O=Cc1cnc(F)c[nH+]1	836
methylsulfonyl	CS(=O)(=O)c1cnc(C=O)cn1	CS(=O)(=O)c1c[nH+]c(C=O)cn1	839
chloro	O=Cc1cnc(Cl)cn1	O=Cc1cnc(Cl)c[nH+]1	845
formyl	O=Cc1cnc(C=O)cn1	O=Cc1c[nH+]c(C=O)cn1	845
H	O=Cc1cnccn1	O=Cc1cncc[nH+]1	861
acetoxy	CC(=O)Oc1cnc(C=O)cn1	CC(=O)Oc1c[nH+]c(C=O)cn1	875
cyclopropyl	O=Cc1cnc(C2CC2)cn1	O=Cc1cnc(C2CC2)c[nH+]1	882
isopropyl	CC(C)c1cnc(C=O)cn1	CC(C)c1c[nH+]c(C=O)cn1	886
methylthio	CSc1cnc(C=O)cn1	CSc1c[nH+]c(C=O)cn1	888
amino	Nc1cnc(C=O)cn1	Nc1c[nH+]c(C=O)cn1	898